## Calculated tautomers (gas phase, 298.15 K, ±0.4 to 0.8 kcal/mol)

tautomer A: tautomer B | ΔH (A to B) (kcal/mol) | ΔG (A to B) (kcal/mol)
- FC(F)(F)c1cccc2cc(S)[nH]c12: FC(F)(F)c1cccc2c1N=C(S)C2 | 7.1 | 7.3
- FC(F)(F)c1cccc2cc(S)[nH]c12: FC(F)(F)c1cccc2c1NC(=S)C2 | -0.5 | 0.1
- Cc1ccc(C(CO)CC(=O)O)cc1: Cc1ccc(C(C=C(O)O)CO)cc1 | 21.4 | 22.3
- CN(C)C(=O)CC=O: CN(C)C(O)=CC=O | 0.4 | 1.7
- CN(C)C(=O)CC=O: CN(C)C(=O)C=CO | -3.6 | -2.6
- N#CCNC(=O)OCC1CC1: N#CCN=C(O)OCC1CC1 | 17.4 | 17.5
- O=C1CC(C(F)(F)F)C(=O)N1: O=C1N=C(O)CC1C(F)(F)F | 15.1 | 15.3
- O=C1CC(C(F)(F)F)C(=O)N1: OC1=CC(C(F)(F)F)C(O)=N1 | 32.2 | 32.3
- O=C1CC(C(F)(F)F)C(=O)N1: O=C1CC(C(F)(F)F)=C(O)N1 | 18.7 | 18.4
- O=C1CC(C(F)(F)F)C(=O)N1: Oc1cc(C(F)(F)F)c(O)[nH]1 | 31.4 | 30.8
- CP(CNC(=O)Nc1ccccc1)c1ncc[nH]1: CP(CN=C(O)Nc1ccccc1)c1ncc[nH]1 | 15.6 | 16.3
- CP(CNC(=O)Nc1ccccc1)c1ncc[nH]1: CP(CNC(O)=Nc1ccccc1)c1ncc[nH]1 | 14.5 | 14.7
- COC(=O)C1CCCC1C(=O)OC: COC(O)=C1CCCC1=C(O)OC | 47.7 | 47.4
- COC(=O)C1CCCC1C(=O)OC: COC(=O)C1CCCC1=C(O)OC | 22.5 | 22.9
- CNc1ncncc1[N+](=O)[O-]: CN=c1[nH]cncc1[N+](=O)[O-] | 22.8 | 22.5
- CNc1ncncc1[N+](=O)[O-]: CN=c1nc[nH]cc1[N+](=O)[O-] | 24.9 | 23.9
- CNc1ncncc1[N+](=O)[O-]: CN=C1N=CN=CC1[N+](=O)[O-] | 36.4 | 35.7